Conformers (calculated, gas phase, atoms numbered as in the SMILES, hydrogens last, ±0.1 kcal/mol)

Brc1cc(OCOc2ncnc3sncc23)c2cccnc2c1:

conformer: shape | relative energy (kcal/mol)
1: C3-C4-O5-C6 8°; C4-O5-C6-O7 -72°; O5-C6-O7-C8 -76°; C6-O7-C8-N9 -7° | 0.00
2: C3-C4-O5-C6 -79°; C4-O5-C6-O7 -75°; O5-C6-O7-C8 89°; C6-O7-C8-N9 17° | 0.49
3: C3-C4-O5-C6 -70°; C4-O5-C6-O7 -62°; O5-C6-O7-C8 -74°; C6-O7-C8-N9 -16° | 0.85
4: C3-C4-O5-C6 -70°; C4-O5-C6-O7 -63°; O5-C6-O7-C8 -74°; C6-O7-C8-N9 -15° | 0.85
5: C3-C4-O5-C6 -11°; C4-O5-C6-O7 78°; O5-C6-O7-C8 177°; C6-O7-C8-N9 1° | 0.91

FC(F)O/N=C\c1nc(C(F)(F)F)nnc1S:

1: F1-C2-O4-N5 159°; C2-O4-N5-C6 173°; N5-C6-C7-N8 -125°; N8-C9-C10-F11 57°; N15-C16-S17-H20 -11° | 0.00
2: F1-C2-O4-N5 -60°; C2-O4-N5-C6 -175°; N5-C6-C7-N8 -124°; N8-C9-C10-F11 -180°; N15-C16-S17-H20 -10° | 0.18
3: F1-C2-O4-N5 -81°; C2-O4-N5-C6 172°; N5-C6-C7-N8 58°; N8-C9-C10-F11 -56°; N15-C16-S17-H20 5° | 0.90
4: F1-C2-O4-N5 -59°; C2-O4-N5-C6 -171°; N5-C6-C7-N8 -121°; N8-C9-C10-F11 -58°; N15-C16-S17-H20 180° | 1.02

C=Cc1nc([Si](C)(C)C)c(C=C)c2nccnc12:

1: C1-C2-C3-N4 1°; N4-C5-Si6-C7 -120°; C5-C10-C11-C12 -170° | 0.00
2: C1-C2-C3-N4 -1°; N4-C5-Si6-C7 152°; C5-C10-C11-C12 -47° | 0.02
3: C1-C2-C3-N4 1°; N4-C5-Si6-C7 101°; C5-C10-C11-C12 55° | 0.29
4: C1-C2-C3-N4 1°; N4-C5-Si6-C7 -179°; C5-C10-C11-C12 -155° | 0.65
5: C1-C2-C3-N4 178°; N4-C5-Si6-C7 37°; C5-C10-C11-C12 -46° | 1.86

O=C(Nc1ccc(B(O)O)cc1)c1ccc2c(c1)CCN2:

1: O1-C2-N3-C4 -1°; C2-N3-C4-C5 173°; C6-C7-B8-O9 1°; C7-B8-O9-H25 -180°; C7-B8-O10-H26 0° | 0.00
2: O1-C2-N3-C4 0°; C2-N3-C4-C5 169°; C6-C7-B8-O9 180°; C7-B8-O9-H25 180°; C7-B8-O10-H26 -180° | 2.19
3: O1-C2-N3-C4 -3°; C2-N3-C4-C5 -9°; C6-C7-B8-O9 -180°; C7-B8-O9-H25 180°; C7-B8-O10-H26 -180° | 2.38
4: O1-C2-N3-C4 -1°; C2-N3-C4-C5 -5°; C6-C7-B8-O9 -25°; C7-B8-O9-H25 -5°; C7-B8-O10-H26 -5° | 2.82
5: O1-C2-N3-C4 -155°; C2-N3-C4-C5 28°; C6-C7-B8-O9 -180°; C7-B8-O9-H25 180°; C7-B8-O10-H26 180° | 5.19